Computed interaction energies of c1cnc[nH]1 and dimethyl sulfoxide, CS(C)=O, H···O (isolated molecules, molecules kept rigid in the shapes that they have in contact, zero with the same shapes far apart, ±0.004 eV)

| distance (Å) | energy (eV) |
| --- | --- |
| 1.46 | -0.190 |
| 1.66 | -0.411 |
| 1.86 | -0.459 |
| 2.06 | -0.433 |
| 2.26 | -0.381 |
| 2.56 | -0.296 |
| 2.86 | -0.224 |
| 3.36 | -0.141 |
| 3.86 | -0.091 |
| 4.86 | -0.042 |
| 5.86 | -0.023 |
| 7.86 | -0.009 |